Calculated acidities (gas phase, 298.15 K, ±0.4 kcal/mol)

**CNC(=O)CC1CCC1**

ion formed,atom,deprotonation enthalpy (kcal/mol)
C[N-]C(=O)CC1CCC1,N,359.7
CNC(=O)[CH-]C1CCC1,C,373.7

**CNC(=O)CCCl**

ion formed,atom,deprotonation enthalpy (kcal/mol)
C[N-]C(=O)CCCl,N,353.8

**CNC(=O)CCN**

ion formed,atom,deprotonation enthalpy (kcal/mol)
C[N-]C(=O)CCN,N,358.1
CNC(=O)[CH-]CN,C,373.6